Calculated positions (Å), relaxed molecules. Atoms in the order of the SMILES, hydrogens last

# C#C[C@H](Br)CCCO

Bonds of each atom but hydrogen, with their lengths:
C1: C2 1.205, H9 1.061
C2: C1 1.205, C3 1.451
C3: C2 1.451, Br4 1.972, C5 1.526, H10 1.085
Br4: C3 1.972
C5: C3 1.526, C6 1.524, H11 1.095, H12 1.090
C6: C5 1.524, C7 1.519, H13 1.093, H14 1.092
C7: C6 1.519, O8 1.422, H15 1.094, H16 1.089
O8: C7 1.422, H17 0.960

Triple bond: C1#C2

C3 [C@H]: H10, Br4, C5 anticlockwise seen from C2

atom x y z
C1 0.185 2.949 -2.116
C2 -0.123 2.060 -1.363
C3 -0.445 0.968 -0.464
Br4 -1.613 1.660 0.966
C5 0.807 0.332 0.132
C6 0.572 -0.827 1.093
C7 -0.095 -2.048 0.484
O8 -1.432 -1.814 0.059
H9 0.442 3.737 -2.779
H10 -1.067 0.227 -0.955
H11 1.405 -0.014 -0.717
H12 1.382 1.114 0.629
H13 1.543 -1.141 1.485
H14 -0.010 -0.486 1.952
H15 -0.065 -2.875 1.199
H16 0.440 -2.366 -0.410
H17 -1.929 -1.476 0.808

# C=C[C@H]1C[C@H]1C(F)F

Bonds of each atom but hydrogen, with their lengths:
C1: C2 1.333, H9 1.082, H10 1.080
C2: C1 1.333, C3 1.483, H11 1.085
C3: C2 1.483, C4 1.497, C5 1.512, H12 1.082
C4: C3 1.497, C5 1.503, H13 1.078, H14 1.081
C5: C3 1.512, C4 1.503, C6 1.486, H15 1.080
C6: C5 1.486, F7 1.364, F8 1.363, H16 1.088
F7: C6 1.364
F8: C6 1.363

Double bond: C1=C2

atom x y z
C1 -1.563 1.535 -0.499
C2 -1.285 0.257 -0.754
C3 0.071 -0.290 -1.004
C4 1.307 0.397 -0.514
C5 0.885 -0.902 0.113
C6 0.354 -0.869 1.500
F7 -0.457 -1.943 1.721
F8 1.374 -0.967 2.398
H9 -0.787 2.288 -0.461
H10 -2.578 1.860 -0.327
H11 -2.096 -0.462 -0.793
H12 0.167 -0.823 -1.941
H13 2.184 0.393 -1.141
H14 1.182 1.288 0.085
H15 1.453 -1.793 -0.112
H16 -0.213 0.031 1.728